# Bond dissociation enthalpies (computed, gas phase, 298.15 K, ±1.8 kJ/mol)

## NCCN=C=S

bond: radicals formed; bond dissociation enthalpy (kJ/mol)
- C-C: [CH2]N + [CH2]N=C=S; 313.6
- C-N: [CH2]CN + [N]=C=S; 317.5
- C-N: [NH2] (amino radical) + [CH2]CN=C=S; 368.7
- C-H: NC[CH]N=C=S + [H] (hydrogen atom); 382.1
- C-H: N[CH]CN=C=S + [H] (hydrogen atom); 386.5
- N-H: [NH]CCN=C=S + [H] (hydrogen atom); 424.3

## O=CCN=C=S

- C-N: [CH2]C=O + [N]=C=S; 269.4
- C-C: [CH]=O (formyl radical) + [CH2]N=C=S; 300.5
- C-H: O=C[CH]N=C=S + [H] (hydrogen atom); 338.5
- C-H: O=[C]CN=C=S + [H] (hydrogen atom); 372.8

## O=[N+]([O-])CN=C=S

- C-N: O=[N+][O-] + [CH2]N=C=S; 198.2
- C-N: [CH2][N+](=O)[O-] + [N]=C=S; 291.1
- C-H: O=[N+]([O-])[CH]N=C=S + [H] (hydrogen atom); 358.1